Isomers, computed (isolated molecules, 298.15 K):

C14H16N4O2S2 (±4 kJ/mol):

| isomer | enthalpy above the lowest of these (kJ/mol) |
| --- | --- |
| Cc1cnc(S[C@H](CO)C(=O)Nc2ccnc3c2CCN3)s1 | 0.0 |
| O=S(=O)(Nc1ccnc(SCC2CCC2)n1)c1ccccn1 | 161.4 |

C8H12O2S (±0.9 kJ/mol):

| isomer | enthalpy above the lowest of these (kJ/mol) |
| --- | --- |
| C=C[C@H](CO)S/C=C/C(C)=O | 0.0 |
| C=C[C@H](CO)S/C=C\C(C)=O | 7.8 |

C10H24N2O3SSi (±1.1 kJ/mol):

| isomer | enthalpy above the lowest of these (kJ/mol) |
| --- | --- |
| CS[C@]1(O)C[C@](NO)(OC[Si](C)(C)C)CCN1 | 0.0 |
| CS[C@]1(O)C[C@@](NO)(OC[Si](C)(C)C)CCN1 | 3.8 |

C13H11NO (±1 kJ/mol):

| isomer | enthalpy above the lowest of these (kJ/mol) |
| --- | --- |
| CC(=O)/C=C/C=C/c1ccc(C#N)cc1 | 0.0 |
| CC(=O)/C=C\C=C\c1ccc(C#N)cc1 | 4.2 |
| CC(=O)/C=C/C=C\c1ccc(C#N)cc1 | 10.6 |
| CC(=O)/C=C\C=C/c1ccc(C#N)cc1 | 18.5 |

C7H7ClF2 (±0.8 kJ/mol):

| isomer | enthalpy above the lowest of these (kJ/mol) |
| --- | --- |
| FC(F)/C=C/C=C/C=C\Cl | 0.0 |
| FC(F)/C=C/C=C/C=C/Cl | 2.1 |
| FC(F)/C=C/C=C\C=C/Cl | 7.5 |
| FC(F)/C=C/C=C\C=C\Cl | 8.5 |

C8H10O3 (±0.9 kJ/mol):

| isomer | enthalpy above the lowest of these (kJ/mol) |
| --- | --- |
| CC#C[C@H](O)/C=C/C(=O)CO | 0.0 |
| CC#C[C@H](O)/C=C\C(=O)CO | 6.2 |

C13H24FN3O2 (±1.2 kJ/mol):

| isomer | enthalpy above the lowest of these (kJ/mol) |
| --- | --- |
| COC(=O)[C@H]1[C@H](CF)[C@@H]2NCN[C@@H]2C[C@]1(C)N(C)C | 0.0 |
| COC(=O)[C@H]1[C@H](CF)[C@@H]2NCN[C@@H]2C[C@@]1(C)N(C)C | 5.6 |
| COC(=O)[C@H]1[C@H](CF)[C@H]2NCN[C@H]2C[C@@]1(C)N(C)C | 10.5 |
| COC(=O)[C@H]1[C@H](CF)[C@@H]2NCN[C@H]2C[C@]1(C)N(C)C | 20.2 |

C14H15N5O2 (±1.3 kJ/mol):

| isomer | enthalpy above the lowest of these (kJ/mol) |
| --- | --- |
| Cc1c(CC[C@H](/C=N\O)n2cnnc2)ccc2ncoc12 | 0.0 |
| Cc1c(CC[C@H](/C=N/O)n2cnnc2)ccc2ncoc12 | 1.0 |